Computed bonds broken and formed (gas phase, 298.15 K, bond dissociation enthalpies in kcal/mol, machine-learned potential, ±0.5 kcal/mol)

CC(C#N)CCl + hydrogen peroxide (OO) -> CC(O)(C#N)CCl + water (O)
Broken: C-H in CC(C#N)CCl 90.4, O-O in hydrogen peroxide (OO) 50.1
Formed: C-O in CC(O)(C#N)CCl 86.1, H-O in water (O) 118.6
ΔH = 140.5 - 204.7 = -64.2 kcal/mol

CC(C#N)C[N+](=O)[O-] + bromine (BrBr) -> CC(Br)C#N + O=[N+]([O-])CBr
Broken: C-C in CC(C#N)C[N+](=O)[O-] 79.5, Br-Br in bromine (BrBr) 46.0
Formed: C-Br in CC(Br)C#N 57.9, C-Br in O=[N+]([O-])CBr 63.4
ΔH = 125.5 - 121.3 = 4.2 kcal/mol

CC(C#N)N(C)C + chloromethane (CCl) -> trimethylamine (CN(C)C) + CC(Cl)C#N
Broken: N-C in CC(C#N)N(C)C 71.1, C-Cl in chloromethane (CCl) 83.6
Formed: N-C in trimethylamine (CN(C)C) 78.8, C-Cl in CC(Cl)C#N 71.3
ΔH = 154.7 - 150.1 = 4.6 kcal/mol